# Isomers (computed, gas phase, 298.15 K, ±0.3 kcal/mol)

## C18H30N2O2Si

isomer,ΔH relative to the lowest isomer listed (kcal/mol)
C[Si](C)(C)[C@]12CCO[C@H]1CC[C@@H](N)C[C@@H](Oc1ccccc1)N2,0.0
C[Si](C)(C)[C@]12CCO[C@H]1CC[C@H](N)C[C@H](Oc1ccccc1)N2,1.2
C[Si](C)(C)[C@]12CCO[C@H]1CC[C@H](N)C[C@@H](Oc1ccccc1)N2,2.1
C[Si](C)(C)[C@]12CCO[C@H]1CC[C@@H](N)C[C@H](Oc1ccccc1)N2,2.3

## C3H6ClFO

isomer,ΔH relative to the lowest isomer listed (kcal/mol)
O[C@H](F)CCCl,0.0
OCC[C@H](F)Cl,8.8
O[C@H](CF)CCl,9.0

## C4H7NOSi

isomer,ΔH relative to the lowest isomer listed (kcal/mol)
N#C/C=C/OC[SiH3],0.0
N#C/C=C\OC[SiH3],1.5

## C8H14F3NO2S

isomer,ΔH relative to the lowest isomer listed (kcal/mol)
CO[C@H]1CCCN[C@H](OC(F)(F)F)SC1,0.0
CO[C@H]1CCCN[C@@H](OC(F)(F)F)SC1,0.2

## C10H16FN5O2S

isomer,ΔH relative to the lowest isomer listed (kcal/mol)
COC/C=C(/NN)c1nnc(F)nc1OCCSC,0.0
COC/C=C(\NN)c1nnc(F)nc1OCCSC,1.0

## C8H14O2

isomer,ΔH relative to the lowest isomer listed (kcal/mol)
CC(=O)[C@H]1O[C@@H]1C(C)(C)C,0.0
CC(=O)[C@H]1O[C@H]1C(C)(C)C,3.8